## Conformers of COCOC(=O)/C=C\C(F)(F)F, calculated (gas phase, atoms numbered as in the SMILES, hydrogens last, machine-learned potential, ±0.004 eV)

conformer: shape, relative energy (eV)
1: C1-O2-C3-O4 -70°; O2-C3-O4-C5 -177°; C3-O4-C5-O6 5°; O4-C5-C7-C8 48°; C7-C8-C9-F10 -86°, 0.000
2: C1-O2-C3-O4 -76°; O2-C3-O4-C5 102°; C3-O4-C5-O6 -1°; O4-C5-C7-C8 -165°; C7-C8-C9-F10 171°, 0.010
3: C1-O2-C3-O4 69°; O2-C3-O4-C5 85°; C3-O4-C5-O6 5°; O4-C5-C7-C8 179°; C7-C8-C9-F10 63°, 0.023
4: C1-O2-C3-O4 -72°; O2-C3-O4-C5 178°; C3-O4-C5-O6 0°; O4-C5-C7-C8 174°; C7-C8-C9-F10 -176°, 0.032
5: C1-O2-C3-O4 -72°; O2-C3-O4-C5 178°; C3-O4-C5-O6 1°; O4-C5-C7-C8 158°; C7-C8-C9-F10 76°, 0.033